Enthalpies of isomers (calculated, gas phase, 298.15 K)

C9H10N2O (±0.2 kcal/mol):

isomer,enthalpy above the lowest of these (kcal/mol)
C[C@@H]1C(=O)N[C@H]1c1ccncc1,0.0
C[C@@H]1C(=O)N[C@@H]1c1ccncc1,0.3

C10H20N2O (±0.6 kcal/mol):

isomer,enthalpy above the lowest of these (kcal/mol)
CC(C)N1CCC[C@@H]1/C=C(\O)CN,0.0
CCO[C@@H]1C[C@H]2CC[C@@]2(NC)CN1,15.8
CC[C@@H]1NC[C@H]1OC[C@@H]1CCNC1,25.2

C12H13ClO (±0.2 kcal/mol):

isomer,enthalpy above the lowest of these (kcal/mol)
C=C(C)CO/C=C\c1ccc(Cl)cc1,0.0
C=C(C)CO/C=C/c1ccc(Cl)cc1,0.7

C7H13NO (±0.19 kcal/mol):

isomer,enthalpy above the lowest of these (kcal/mol)
N[C@@H](O)/C=C/C1CCC1,0.0
N[C@@H](O)/C=C\C1CCC1,1.6

C5H8O6S (±0.2 kcal/mol):

isomer,enthalpy above the lowest of these (kcal/mol)
O=C(O)C/C=C\COS(=O)(=O)O,0.0
O=C(O)C/C=C/COS(=O)(=O)O,0.1

C14H14N4O2S (±0.3 kcal/mol):

isomer,enthalpy above the lowest of these (kcal/mol)
O=C(O)c1cncc2[nH]c(/N=C/[C@@H]3[C@H]4CCCS[C@@H]34)nc12,0.0
O=C(O)c1cncc2[nH]c(/N=C/[C@@H]3[C@@H]4CCCS[C@H]34)nc12,2.5

C9H18O (±0.2 kcal/mol):

isomer,enthalpy above the lowest of these (kcal/mol)
CO[C@@H]1CC[C@H]1C(C)(C)C,0.0
CO[C@@H]1CC[C@@H]1C(C)(C)C,3.0

C14H21F3N2O4 (±0.3 kcal/mol):

isomer,enthalpy above the lowest of these (kcal/mol)
N[C@@H](Cc1cc(OCO)oc1C(F)(F)F)O[C@@H]1CCCCCN1,0.0
N[C@@H](Cc1cc(OCO)oc1C(F)(F)F)O[C@H]1CCCCCN1,1.2